Conformers, calculated (isolated molecules, atoms numbered as in the SMILES, hydrogens last, from a machine-learned potential, ±0.1 kcal/mol):

CC[C@H]1CC[C@H](C(N)=O)CC1

conformer: shape | relative energy (kcal/mol)
- 1: C1-C2-C3-C4 64°; C5-C6-C7-N8 120°; C6-C7-N8-H23 -178°; C2 on C3 equatorial; C7 on C6 equatorial | 0.00
- 2: C1-C2-C3-C4 -62°; C5-C6-C7-N8 123°; C6-C7-N8-H23 3°; C2 on C3 equatorial; C7 on C6 equatorial | 0.88
- 3: C1-C2-C3-C4 174°; C5-C6-C7-N8 -64°; C6-C7-N8-H23 176°; C2 on C3 equatorial; C7 on C6 equatorial | 1.31
- 4: C1-C2-C3-C4 58°; C5-C6-C7-N8 76°; C6-C7-N8-H23 -173° | 5.97
- 5: C1-C2-C3-C4 60°; C5-C6-C7-N8 64°; C6-C7-N8-H23 174° | 6.15

CC[C@H]1CC[C@H](C)CC1

- 1: C1-C2-C3-C4 174°; C2 on C3 equatorial; C7 on C6 equatorial | 0.00
- 2: C1-C2-C3-C4 -62°; C2 on C3 equatorial; C7 on C6 equatorial | 0.86
- 3: C1-C2-C3-C4 59° | 6.30
- 4: C1-C2-C3-C4 -69° | 7.43
- 5: C1-C2-C3-C4 176° | 7.45

CC[C@H]1CC[C@@H](SC)CC1

- 1: C1-C2-C3-C4 174°; C5-C6-S7-C8 -169°; C2 on C3 axial; S7 on C6 equatorial | 0.00
- 2: C1-C2-C3-C4 174°; C5-C6-S7-C8 -68°; C2 on C3 axial; S7 on C6 equatorial | 0.00
- 3: C1-C2-C3-C4 174°; C5-C6-S7-C8 65°; C2 on C3 axial; S7 on C6 equatorial | 0.49
- 4: C1-C2-C3-C4 57°; C5-C6-S7-C8 -71° | 3.90
- 5: C1-C2-C3-C4 -65°; C5-C6-S7-C8 -70°; C2 on C3 axial; S7 on C6 equatorial | 3.93

CN(C)[C@H]1CC[C@@H](C2CC2)CC1

- 1: C1-N2-C4-C5 58°; C6-C7-C8-C9 -153°; N2 on C4 equatorial; C8 on C7 axial | 0.00
- 2: C1-N2-C4-C5 161°; C6-C7-C8-C9 -153°; N2 on C4 equatorial; C8 on C7 axial | 0.01
- 3: C1-N2-C4-C5 163°; C6-C7-C8-C9 -72°; N2 on C4 equatorial; C8 on C7 axial | 2.96

CN(C)[C@H]1CC[C@H](C2CC2)CC1

- 1: C1-N2-C4-C5 162°; C6-C7-C8-C9 83°; N2 on C4 equatorial; C8 on C7 equatorial | 0.00
- 2: C1-N2-C4-C5 59°; C6-C7-C8-C9 83°; N2 on C4 equatorial; C8 on C7 equatorial | 0.01
- 3: C1-N2-C4-C5 58°; C6-C7-C8-C9 -76°; N2 on C4 equatorial; C8 on C7 equatorial | 1.67
- 4: C1-N2-C4-C5 -170°; C6-C7-C8-C9 85° | 5.68
- 5: C1-N2-C4-C5 -74°; C6-C7-C8-C9 81° | 6.05

CN(C)[C@H]1CC[C@@H](N)CC1

- 1: C1-N2-C4-C5 -54°; C6-C7-N8-H23 -179°; N2 on C4 equatorial; N8 on C7 axial | 0.00
- 2: C1-N2-C4-C5 58°; C6-C7-N8-H23 -179°; N2 on C4 equatorial; N8 on C7 axial | 0.39
- 3: C1-N2-C4-C5 161°; C6-C7-N8-H23 58°; N2 on C4 equatorial; N8 on C7 axial | 0.79
- 4: C1-N2-C4-C5 72°; C6-C7-N8-H23 -50° | 4.60
- 5: C1-N2-C4-C5 72°; C6-C7-N8-H23 -54° | 4.86